Acidities of C=CS(=O)(=O)CCc1ccc(C(F)(F)F)cc1 (computed, isolated molecules, 298.15 K, ±0.6 kcal/mol)

ion formed: atom; deprotonation enthalpy (kcal/mol)
C=CS(=O)(=O)[CH-]Cc1ccc(C(F)(F)F)cc1: C; 355.4